Geometry, computed (gas phase, Å, at the energy minimum):

13
C3H4F2N2O2
N 0.366 -1.390 1.458
N 0.555 0.192 -0.408
O -0.272 -2.399 1.721
C 0.011 0.356 -1.711
H 0.116 -0.558 -2.290
H 0.765 1.315 1.394
F 0.658 1.362 -2.316
H -0.781 1.702 0.447
C -0.306 -0.423 0.562
F -1.312 0.699 -1.701
O 1.474 -1.110 1.872
H -1.295 -0.761 0.299
C 0.021 1.014 0.674
SMILES: O=[N+]([O-])[C@H]1C[N@]1C(F)F

13
C3H4F2N2O2
C -0.186 -0.839 0.597
O -0.068 1.340 1.417
N 0.153 -0.580 -0.775
N 0.113 0.155 1.657
C -1.244 -0.483 -0.376
F 2.113 0.511 -0.703
F 0.887 0.626 -2.505
H -0.003 -1.831 0.974
H -1.892 -1.256 -0.760
C 0.851 0.609 -1.160
H 0.421 1.545 -0.813
H -1.663 0.509 -0.262
O 0.518 -0.305 2.709
SMILES: O=[N+]([O-])[C@H]1C[N@@]1C(F)F

23
C7H12N2OSi
C -1.021 -1.059 -1.773
C 2.215 -0.774 1.839
Si -0.901 0.259 -0.474
H -2.391 1.063 1.323
H -0.381 2.659 -0.344
C 1.722 -0.434 0.592
H -1.298 2.276 -1.799
C -0.487 1.935 -1.153
H -1.864 -0.840 -2.432
N 0.378 -0.212 0.714
N -0.003 -0.399 2.000
H 1.027 -0.933 3.732
O 1.993 -0.011 -1.721
C 2.472 -0.321 -0.649
H 0.431 1.919 -1.736
C -2.462 0.331 0.521
H -0.119 -1.115 -2.378
H -1.203 -2.032 -1.316
H 3.546 -0.544 -0.550
H -2.692 -0.634 0.971
C 1.094 -0.735 2.676
H -3.289 0.613 -0.134
H 3.234 -1.013 2.089
SMILES: C[Si](C)(C)n1nccc1C=O

15
C7H7Br
H 0.375 0.353 -2.243
C 1.435 -0.144 0.904
Br -1.078 2.220 0.769
C -1.001 -0.422 -0.611
C -0.809 -1.071 0.690
H 0.390 -1.352 2.395
C -1.034 1.071 -0.744
C 1.424 0.369 -0.339
H -1.653 1.469 -1.530
C 0.216 0.364 -1.173
C 0.299 -0.877 1.428
H 2.338 -0.094 1.497
H -1.589 -1.733 1.038
H 2.323 0.791 -0.765
H -1.635 -0.943 -1.316
SMILES: Br[C@@H]1[C@@H]2C=CC=C[C@H]12